# Conformers (computed, gas phase, atoms numbered as in the SMILES, hydrogens last, ±0.1 kcal/mol)

## O=CC/C(O)=C/CCl

conformer  shape                                                                                                     energy above the lowest (kcal/mol)
1          O1-C2-C3-C4 -23°; C2-C3-C4-O5 48°; C3-C4-O5-H12 -34°; C4-C6-C7-Cl8 -119°; hydrogen bond O5-H···O1 1.90 Å  0.00
2          O1-C2-C3-C4 22°; C2-C3-C4-O5 -48°; C3-C4-O5-H12 33°; C4-C6-C7-Cl8 -109°; hydrogen bond O5-H···O1 1.91 Å   0.02
3          O1-C2-C3-C4 138°; C2-C3-C4-O5 69°; C3-C4-O5-H12 -160°; C4-C6-C7-Cl8 -61°                                  0.83
4          O1-C2-C3-C4 135°; C2-C3-C4-O5 65°; C3-C4-O5-H12 163°; C4-C6-C7-Cl8 61°                                    1.14

## O=CC/C(O)=C\CCl

conformer  shape                                                                                                  energy above the lowest (kcal/mol)
1          O1-C2-C3-C4 19°; C2-C3-C4-O5 -43°; C3-C4-O5-H12 32°; C4-C6-C7-Cl8 86°; hydrogen bond O5-H···O1 1.88 Å  0.00
2          O1-C2-C3-C4 123°; C2-C3-C4-O5 92°; C3-C4-O5-H12 -176°; C4-C6-C7-Cl8 -105°                              0.38
3          O1-C2-C3-C4 -139°; C2-C3-C4-O5 66°; C3-C4-O5-H12 -177°; C4-C6-C7-Cl8 92°                               0.85
4          O1-C2-C3-C4 13°; C2-C3-C4-O5 95°; C3-C4-O5-H12 -176°; C4-C6-C7-Cl8 -95°                                0.88
5          O1-C2-C3-C4 140°; C2-C3-C4-O5 85°; C3-C4-O5-H12 -173°; C4-C6-C7-Cl8 107°                               1.06

## NC(=O)[C@@H]1CC[C@@H]2[C@@H](CNC[C@@H]2Nc2cccnc2)C1

conformer  shape                                                                                                                                                                                                     energy above the lowest (kcal/mol)
1          H21-N1-C2-O3 -178°; N1-C2-C4-C5 -112°; C11-C12-N13-C14 146°; C12-N13-C14-C15 19°; C2 on C4 equatorial; C12 on C7 equatorial; C9 on C8 axial; C6 on C7 axial; C20 on C8 equatorial; N13 on C12 equatorial  0.00
2          H21-N1-C2-O3 0°; N1-C2-C4-C5 -122°; C11-C12-N13-C14 67°; C12-N13-C14-C15 24°; C2 on C4 equatorial; C12 on C7 equatorial; C9 on C8 axial; C6 on C7 axial; C20 on C8 equatorial; N13 on C12 equatorial      0.15
3          H21-N1-C2-O3 176°; N1-C2-C4-C5 58°; C11-C12-N13-C14 67°; C12-N13-C14-C15 23°; C2 on C4 equatorial; C12 on C7 equatorial; C9 on C8 axial; C6 on C7 axial; C20 on C8 equatorial; N13 on C12 equatorial      0.73
4          H21-N1-C2-O3 174°; N1-C2-C4-C5 14°; C11-C12-N13-C14 151°; C12-N13-C14-C15 -168°; C2 on C4 equatorial; C12 on C7 equatorial; C9 on C8 axial; C6 on C7 axial; C20 on C8 equatorial; N13 on C12 equatorial   0.92

## NC(=O)[C@@H]1CC[C@@H]2[C@@H](CNC[C@H]2Nc2cccnc2)C1

conformer  shape                                                                                                                                                                                                energy above the lowest (kcal/mol)
1          H21-N1-C2-O3 8°; N1-C2-C4-C5 -54°; C11-C12-N13-C14 -66°; C12-N13-C14-C15 -23°; C2 on C4 axial; C12 on C7 axial; C9 on C8 equatorial; C6 on C7 equatorial; C20 on C8 axial; N13 on C12 equatorial     0.00
2          H21-N1-C2-O3 169°; N1-C2-C4-C5 -53°; C11-C12-N13-C14 -66°; C12-N13-C14-C15 161°; C2 on C4 axial; C12 on C7 axial; C9 on C8 equatorial; C6 on C7 equatorial; C20 on C8 axial; N13 on C12 equatorial   0.18
3          H21-N1-C2-O3 -166°; N1-C2-C4-C5 178°; C11-C12-N13-C14 -139°; C12-N13-C14-C15 38°; C2 on C4 axial; C12 on C7 axial; C9 on C8 equatorial; C6 on C7 equatorial; C20 on C8 axial; N13 on C12 equatorial  1.04
4          H21-N1-C2-O3 -9°; N1-C2-C4-C5 -176°; C11-C12-N13-C14 -77°; C12-N13-C14-C15 83°; C2 on C4 axial; C12 on C7 axial; C9 on C8 equatorial; C6 on C7 equatorial; C20 on C8 axial; N13 on C12 equatorial    3.96
5          H21-N1-C2-O3 -166°; N1-C2-C4-C5 175°; C11-C12-N13-C14 55°; C12-N13-C14-C15 72°; C2 on C4 axial; C12 on C7 axial; C9 on C8 equatorial; C6 on C7 equatorial; C20 on C8 axial; N13 on C12 equatorial    4.05

## NC(=O)[C@@H]1CC[C@@H]2[C@H](CNC[C@H]2Nc2cccnc2)C1

conformer  shape                                                                                                                                                                                                                 energy above the lowest (kcal/mol)
1          H21-N1-C2-O3 -178°; N1-C2-C4-C5 -116°; C11-C12-N13-C14 -66°; C12-N13-C14-C15 -25°; C2 on C4 equatorial; C12 on C7 equatorial; C9 on C8 equatorial; C6 on C7 equatorial; C20 on C8 equatorial; N13 on C12 equatorial   0.00
2          H21-N1-C2-O3 -2°; N1-C2-C4-C5 -120°; C11-C12-N13-C14 -65°; C12-N13-C14-C15 158°; C2 on C4 equatorial; C12 on C7 equatorial; C9 on C8 equatorial; C6 on C7 equatorial; C20 on C8 equatorial; N13 on C12 equatorial     0.18
3          H21-N1-C2-O3 -179°; N1-C2-C4-C5 -112°; C11-C12-N13-C14 -119°; C12-N13-C14-C15 -32°; C2 on C4 equatorial; C12 on C7 equatorial; C9 on C8 equatorial; C6 on C7 equatorial; C20 on C8 equatorial; N13 on C12 equatorial  0.58
4          H21-N1-C2-O3 177°; N1-C2-C4-C5 -121°; C11-C12-N13-C14 -93°; C12-N13-C14-C15 -163°; C2 on C4 equatorial; C12 on C7 equatorial; C9 on C8 equatorial; C6 on C7 equatorial; C20 on C8 equatorial; N13 on C12 equatorial   0.69

## CC(=O)C[C@@H](Br)c1ccc(C)cc1

conformer  shape                                                   energy above the lowest (kcal/mol)
1          C1-C2-C4-C5 145°; C2-C4-C5-Br6 172°; C4-C5-C7-C8 -62°   0.00
2          C1-C2-C4-C5 122°; C2-C4-C5-Br6 174°; C4-C5-C7-C8 -63°   0.05
3          C1-C2-C4-C5 -139°; C2-C4-C5-Br6 68°; C4-C5-C7-C8 122°   0.14
4          C1-C2-C4-C5 -48°; C2-C4-C5-Br6 -178°; C4-C5-C7-C8 145°  1.05